Computed deprotonation enthalpy by substituent (gas phase, 298.15 K, machine-learned potential, ±3 kJ/mol)

substituent,molecule,product,deprotonation enthalpy (kJ/mol)
methylthio,COc1ccc(CC(O)(C#N)SC)cc1,COc1ccc(CC([O-])(C#N)SC)cc1,1417
difluoromethyl,COc1ccc(CC(O)(C#N)C(F)F)cc1,COc1ccc(CC([O-])(C#N)C(F)F)cc1,1435
amino,COc1ccc(CC(N)(O)C#N)cc1,COc1ccc(CC(N)([O-])C#N)cc1,1458
propynyl,CC#CC(O)(C#N)Cc1ccc(OC)cc1,CC#CC([O-])(C#N)Cc1ccc(OC)cc1,1461
aminomethyl,COc1ccc(CC(O)(C#N)CN)cc1,COc1ccc(CC([O-])(C#N)CN)cc1,1463
H,COc1ccc(CC(O)C#N)cc1,COc1ccc(CC([O-])C#N)cc1,1477